## Vibrations, calculated (isolated molecules, harmonic)

### CO[C@](O)(Cc1ccccc1)CC1CC1, C13H18O2

Frequencies (harmonic, cm-1): 32, 47, 62, 93, 117, 118, 153, 201, 213, 248, 289, 320, 333, 379, 392, 412, 427, 437, 479, 569, 614, 629, 636, 711, 751, 781, 806, 821, 841, 845, 861, 883, 918, 931, 946, 983, 989, 1005, 1019, 1032, 1052, 1054, 1081, 1089, 1102, 1116, 1150, 1158, 1173, 1179, 1184, 1201, 1210, 1222, 1224, 1239, 1262, 1306, 1318, 1340, 1358, 1366, 1405, 1445, 1472, 1472, 1479, 1482, 1489, 1512, 1517, 1523, 1534, 1632, 1654, 3025, 3046, 3054, 3097, 3098, 3108, 3136, 3140, 3146, 3168, 3180, 3182, 3190, 3200, 3207, 3224, 3240, 3793
Zero-point energy: 7.784 eV
Entropy at 298.15 K (vibrations below 60 cm^-1 counted as 60): 505.6 J/(mol K)
Rotational constants (GHz): 0.825, 0.413, 0.332

### CO[C@](O)(Cc1ccccc1)C[S@](C)=O, C11H16O3S

Frequencies (harmonic, cm-1): 32, 44, 54, 83, 110, 137, 174, 194, 210, 215, 237, 286, 310, 321, 348, 390, 398, 410, 413, 476, 554, 608, 628, 637, 693, 712, 721, 750, 756, 803, 843, 860, 863, 921, 932, 959, 962, 989, 1006, 1019, 1043, 1052, 1063, 1085, 1102, 1110, 1148, 1173, 1184, 1201, 1215, 1222, 1241, 1288, 1308, 1333, 1338, 1351, 1367, 1437, 1458, 1467, 1473, 1480, 1488, 1498, 1510, 1524, 1533, 1631, 1654, 3031, 3052, 3052, 3068, 3106, 3111, 3133, 3144, 3149, 3165, 3182, 3191, 3192, 3203, 3210, 3518
Zero-point energy: 6.976 eV
Entropy at 298.15 K (vibrations below 60 cm^-1 counted as 60): 518.8 J/(mol K)
Rotational constants (GHz): 0.911, 0.328, 0.294

### CO[C@](O)(Cc1ccccc1)C[S@@](C)=O, C11H16O3S

Frequencies (harmonic, cm-1): 25, 47, 58, 88, 98, 113, 157, 193, 212, 223, 242, 271, 311, 337, 359, 366, 405, 409, 412, 469, 566, 610, 620, 629, 706, 709, 711, 743, 754, 796, 847, 858, 877, 900, 929, 951, 968, 987, 1005, 1019, 1028, 1051, 1066, 1090, 1104, 1115, 1142, 1173, 1186, 1202, 1204, 1229, 1243, 1270, 1289, 1334, 1336, 1353, 1366, 1432, 1455, 1470, 1476, 1483, 1486, 1490, 1508, 1523, 1535, 1631, 1655, 3027, 3042, 3056, 3063, 3107, 3112, 3129, 3149, 3151, 3158, 3166, 3182, 3191, 3202, 3209, 3566
Zero-point energy: 6.969 eV
Entropy at 298.15 K (vibrations below 60 cm^-1 counted as 60): 521.5 J/(mol K)
Rotational constants (GHz): 0.883, 0.340, 0.291

### CO[C@](O)(Cc1ccco1)C(N)=O, C8H11NO4

Frequencies (harmonic, cm-1): 46, 50, 81, 93, 131, 174, 208, 234, 282, 316, 329, 342, 361, 401, 505, 527, 557, 606, 612, 622, 660, 723, 748, 771, 797, 824, 870, 881, 900, 946, 1022, 1041, 1091, 1106, 1113, 1153, 1177, 1181, 1196, 1215, 1241, 1250, 1292, 1342, 1366, 1424, 1458, 1465, 1481, 1503, 1522, 1549, 1623, 1642, 1760, 3027, 3064, 3115, 3128, 3158, 3257, 3268, 3291, 3588, 3676, 3728
Zero-point energy: 5.214 eV
Entropy at 298.15 K (vibrations below 60 cm^-1 counted as 60): 466.4 J/(mol K)
Rotational constants (GHz): 1.419, 0.590, 0.550

### CO[C@](O)(Cc1ccco1)[S@](C)=O, C8H12O4S

Frequencies (harmonic, cm-1): 36, 62, 79, 92, 117, 182, 188, 204, 228, 267, 287, 319, 349, 361, 370, 416, 446, 580, 611, 622, 662, 697, 716, 752, 780, 826, 848, 882, 902, 943, 958, 968, 997, 1034, 1051, 1090, 1102, 1126, 1165, 1181, 1184, 1227, 1228, 1248, 1295, 1333, 1352, 1424, 1445, 1451, 1460, 1466, 1476, 1511, 1521, 1548, 1641, 3041, 3054, 3066, 3120, 3128, 3155, 3156, 3182, 3258, 3269, 3292, 3524
Zero-point energy: 5.366 eV
Entropy at 298.15 K (vibrations below 60 cm^-1 counted as 60): 482.6 J/(mol K)
Rotational constants (GHz): 1.120, 0.583, 0.486

### CO[C@](O)(Cc1cccs1)C1CCC1, C11H16O2S

Frequencies (harmonic, cm-1): 21, 52, 69, 86, 115, 137, 165, 201, 220, 262, 294, 312, 324, 384, 415, 449, 496, 558, 577, 600, 616, 688, 712, 722, 761, 769, 788, 846, 868, 880, 894, 914, 922, 946, 966, 1007, 1020, 1043, 1065, 1098, 1102, 1128, 1144, 1180, 1185, 1209, 1220, 1232, 1246, 1259, 1264, 1266, 1279, 1290, 1302, 1313, 1364, 1398, 1438, 1473, 1473, 1480, 1481, 1490, 1508, 1516, 1522, 1572, 3031, 3062, 3063, 3065, 3067, 3077, 3104, 3116, 3118, 3128, 3140, 3142, 3202, 3223, 3251, 3760
Zero-point energy: 6.891 eV
Entropy at 298.15 K (vibrations below 60 cm^-1 counted as 60): 495.0 J/(mol K)
Rotational constants (GHz): 1.367, 0.363, 0.318